Calculated conformers (gas phase, atoms numbered as in the SMILES, hydrogens last, ±0.004 eV)

C=C[C@@H]1CCCCN[C@@H]1NN:

conformer,shape,energy above the lowest (eV)
1,C1-C2-C3-C4 -122°; N8-C9-N10-N11 58°; C9-N10-N11-H27 169°,0.000
2,C1-C2-C3-C4 8°; N8-C9-N10-N11 69°; C9-N10-N11-H27 -85°,0.026
3,C1-C2-C3-C4 -119°; N8-C9-N10-N11 53°; C9-N10-N11-H27 89°; hydrogen bond N11-H···N8 2.29 Å,0.052
4,C1-C2-C3-C4 -122°; N8-C9-N10-N11 55°; C9-N10-N11-H27 -25°,0.082
5,C1-C2-C3-C4 9°; N8-C9-N10-N11 -35°; C9-N10-N11-H27 34°; hydrogen bond N11-H···N8 2.23 Å,0.084

C=C[C@@H]1CCCCN[C@H]1NN:

conformer,shape,energy above the lowest (eV)
1,C1-C2-C3-C4 11°; N8-C9-N10-N11 -50°; C9-N10-N11-H27 -89°; hydrogen bond N11-H···N8 2.28 Å,0.000
2,C1-C2-C3-C4 -102°; N8-C9-N10-N11 -52°; C9-N10-N11-H27 -142°,0.108
3,C1-C2-C3-C4 3°; N8-C9-N10-N11 -57°; C9-N10-N11-H27 -142°,0.112
4,C1-C2-C3-C4 -118°; N8-C9-N10-N11 72°; C9-N10-N11-H27 41°,0.120
5,C1-C2-C3-C4 140°; N8-C9-N10-N11 -50°; C9-N10-N11-H27 -89°; hydrogen bond N11-H···N8 2.25 Å,0.167

COC(=O)CNC(=O)[C@@H](N)c1ccc(OC)cc1:

conformer,shape,energy above the lowest (eV)
1,C1-O2-C3-O4 1°; O2-C3-C5-N6 177°; C3-C5-N6-C7 -82°; C5-N6-C7-O8 -14°; N6-C7-C9-N10 -29°; hydrogen bond N6-H···N10 2.16 Å,0.000
2,C1-O2-C3-O4 0°; O2-C3-C5-N6 -179°; C3-C5-N6-C7 -171°; C5-N6-C7-O8 -3°; N6-C7-C9-N10 -143°,0.013
3,C1-O2-C3-O4 -1°; O2-C3-C5-N6 -174°; C3-C5-N6-C7 71°; C5-N6-C7-O8 16°; N6-C7-C9-N10 16°; hydrogen bond N6-H···N10 2.11 Å,0.037
4,C1-O2-C3-O4 0°; O2-C3-C5-N6 -179°; C3-C5-N6-C7 -179°; C5-N6-C7-O8 -1°; N6-C7-C9-N10 -174°,0.058
5,C1-O2-C3-O4 0°; O2-C3-C5-N6 -177°; C3-C5-N6-C7 -177°; C5-N6-C7-O8 -5°; N6-C7-C9-N10 171°,0.076

CSCOC#C[C@@]1(Cl)CC[C@@H](CNc2nnc(C#N)[nH]2)C[C@H](C)O1:

conformer,shape,energy above the lowest (eV)
1,C1-S2-C3-O4 63°; S2-C3-O4-C5 61°; C10-C11-C12-N13 -35°; C11-C12-N13-C14 127°; C12-N13-C14-N15 -6°,0.000
2,C1-S2-C3-O4 -65°; S2-C3-O4-C5 -61°; C10-C11-C12-N13 -50°; C11-C12-N13-C14 -58°; C12-N13-C14-N15 142°,0.097
3,C1-S2-C3-O4 68°; S2-C3-O4-C5 64°; C10-C11-C12-N13 -58°; C11-C12-N13-C14 177°; C12-N13-C14-N15 -10°,0.104
4,C1-S2-C3-O4 91°; S2-C3-O4-C5 -70°; C10-C11-C12-N13 61°; C11-C12-N13-C14 167°; C12-N13-C14-N15 -10°,0.150
5,C1-S2-C3-O4 -72°; S2-C3-O4-C5 174°; C10-C11-C12-N13 64°; C11-C12-N13-C14 94°; C12-N13-C14-N15 13°,0.200